Reaction energies (computed, isolated molecules, 298.15 K, ±3 to 5 kJ/mol)

| reaction | type | ΔH (kJ/mol) |
| --- | --- | --- |
| c1nc2ccc(NCC3CCCC4CCCCC4OC3)cc2o1 + ClCl (chlorine) → ClC1(CNc2ccc3ncoc3c2)CCCC2CCCCC2OC1 + Cl (hydrogen chloride) | chlorination of a saturated carbon | -145 |
| c1nc2ccc(NCC3CCCC4CCCCC4OC3)cc2o1 + ClCl (chlorine) → ClC1CCC2CCCCC2OCC1CNc1ccc2ncoc2c1 + Cl (hydrogen chloride) | chlorination of a saturated carbon | -123 |
| c1nc2ccc(NCC3CCCC4CCCCC4OC3)cc2o1 + O[N+](=O)[O-] (nitric acid) → O=[N+]([O-])c1cc(NCC2CCCC3CCCCC3OC2)cc2ocnc12 + O (water) | nitration of the aromatic ring with nitric acid | -114 |
| c1nc2ccc(NCC3CCCC4CCCCC4OC3)cc2o1 + ClCl (chlorine) → Clc1nc2ccc(NCC3CCCC4CCCCC4OC3)cc2o1 + Cl (hydrogen chloride) | chlorination of the aromatic ring | -117 |
| c1nc2cnncc2[nH]1 + ClCl (chlorine) → Clc1nc2cnncc2[nH]1 + Cl (hydrogen chloride) | chlorination of the aromatic ring | -114 |
| c1nc2cnncc2[nH]1 + ClCl (chlorine) → Clc1nncc2nc[nH]c12 + Cl (hydrogen chloride) | chlorination of the aromatic ring | -127 |
| c1nc2cnncc2[nH]1 + O[N+](=O)[O-] (nitric acid) → O=[N+]([O-])c1nncc2[nH]cnc12 + O (water) | nitration of the aromatic ring with nitric acid | -94 |
| c1nc2cnncc2[nH]1 + O[N+](=O)[O-] (nitric acid) → O=[N+]([O-])c1nc2cnncc2[nH]1 + O (water) | nitration of the aromatic ring with nitric acid | -95 |
| c1nc2cnncc2s1 + ClCl (chlorine) → Clc1nc2cnncc2s1 + Cl (hydrogen chloride) | chlorination of the aromatic ring | -112 |
| c1nc2cnncc2s1 + O[N+](=O)[O-] (nitric acid) → O=[N+]([O-])c1nncc2ncsc12 + O (water) | nitration of the aromatic ring with nitric acid | -109 |
| c1nc2cnncc2s1 + O[N+](=O)[O-] (nitric acid) → O=[N+]([O-])c1nncc2scnc12 + O (water) | nitration of the aromatic ring with nitric acid | -89 |
| c1nc2cnncc2s1 + ClCl (chlorine) → Clc1nncc2ncsc12 + Cl (hydrogen chloride) | chlorination of the aromatic ring | -123 |
| c1ncc(CNc2nsc3c2CCC3)nn1 + ClCl (chlorine) → Clc1ncc(CNc2nsc3c2CCC3)nn1 + Cl (hydrogen chloride) | chlorination of the aromatic ring | -120 |
| c1ncc(CNc2nsc3c2CCC3)nn1 + ClCl (chlorine) → Clc1ncnnc1CNc1nsc2c1CCC2 + Cl (hydrogen chloride) | chlorination of the aromatic ring | -123 |
| c1ncc(CNc2nsc3c2CCC3)nn1 + O[N+](=O)[O-] (nitric acid) → O=[N+]([O-])c1ncc(CNc2nsc3c2CCC3)nn1 + O (water) | nitration of the aromatic ring with nitric acid | -95 |
| c1ncc(CNc2nsc3c2CCC3)nn1 + C (methane) → CNc1nsc2c1CCC2 + Cc1cncnn1 | exchange of groups with methane | 22 |
| c1ncc(COC2CCSC3CCNCC23)nn1 + ClCl (chlorine) → ClC1CC(OCc2cncnn2)C2CNCCC2S1 + Cl (hydrogen chloride) | chlorination of a saturated carbon | -121 |
| c1ncc(COC2CCSC3CCNCC23)nn1 + ClCl (chlorine) → Clc1ncnnc1COC1CCSC2CCNCC12 + Cl (hydrogen chloride) | chlorination of the aromatic ring | -106 |
| c1ncc(COC2CCSC3CCNCC23)nn1 + ClCl (chlorine) → Clc1ncc(COC2CCSC3CCNCC23)nn1 + Cl (hydrogen chloride) | chlorination of the aromatic ring | -116 |
| c1ncc(COC2CCSC3CCNCC23)nn1 + O[N+](=O)[O-] (nitric acid) → O=[N+]([O-])c1ncnnc1COC1CCSC2CCNCC12 + O (water) | nitration of the aromatic ring with nitric acid | -98 |
| c1ncc(Nc2cncc3nncnc23)cn1 + O[N+](=O)[O-] (nitric acid) → O=[N+]([O-])c1ncncc1Nc1cncc2nncnc12 + O (water) | nitration of the aromatic ring with nitric acid | -112 |
| c1ncc(Nc2cncc3nncnc23)cn1 + O[N+](=O)[O-] (nitric acid) → O=[N+]([O-])c1nnc2cncc(Nc3cncnc3)c2n1 + O (water) | nitration of the aromatic ring with nitric acid | -89 |
| c1ncc(Nc2cncc3nncnc23)cn1 + ClCl (chlorine) → Clc1ncncc1Nc1cncc2nncnc12 + Cl (hydrogen chloride) | chlorination of the aromatic ring | -131 |
| c1ncc(Nc2cncc3nncnc23)cn1 + ClCl (chlorine) → Clc1nnc2cncc(Nc3cncnc3)c2n1 + Cl (hydrogen chloride) | chlorination of the aromatic ring | -119 |
| c1ncc(SCOCC2CCCC3CCOCC32)[nH]1 + ClCl (chlorine) → Clc1nc[nH]c1SCOCC1CCCC2CCOCC21 + Cl (hydrogen chloride) | chlorination of the aromatic ring | -75 |
| c1ncc(SCOCC2CCCC3CCOCC32)[nH]1 + OO (hydrogen peroxide) → O=S(COCC1CCCC2CCOCC21)c1cnc[nH]1 + O (water) | oxidation of the sulfur atom with hydrogen peroxide | -165 |
| c1ncc(SCOCC2CCCC3CCOCC32)[nH]1 + O[N+](=O)[O-] (nitric acid) → O=[N+]([O-])c1ncc(SCOCC2CCCC3CCOCC32)[nH]1 + O (water) | nitration of the aromatic ring with nitric acid | -81 |
| c1ncc(SCOCC2CCCC3CCOCC32)[nH]1 + ClCl (chlorine) → Clc1ncc(SCOCC2CCCC3CCOCC32)[nH]1 + Cl (hydrogen chloride) | chlorination of the aromatic ring | -93 |
| c1ncc2[nH]cnc2n1 + ClCl (chlorine) → Clc1ncc2[nH]cnc2n1 + Cl (hydrogen chloride) | chlorination of the aromatic ring | -122 |
| c1ncc2[nH]cnc2n1 + O[N+](=O)[O-] (nitric acid) → O=[N+]([O-])c1ncc2[nH]cnc2n1 + O (water) | nitration of the aromatic ring with nitric acid | -103 |
| c1ncc2[nH]cnc2n1 + O[N+](=O)[O-] (nitric acid) → O=[N+]([O-])c1ncnc2nc[nH]c12 + O (water) | nitration of the aromatic ring with nitric acid | -126 |
| c1ncc2[nH]cnc2n1 + ClCl (chlorine) → Clc1ncnc2nc[nH]c12 + Cl (hydrogen chloride) | chlorination of the aromatic ring | -133 |
| c1ncc2c(n1)C(SCn1cnnc1)CN2 + O[N+](=O)[O-] (nitric acid) → O=[N+]([O-])c1ncnc2c1NCC2SCn1cnnc1 + O (water) | nitration of the aromatic ring with nitric acid | -127 |
| c1ncc2c(n1)C(SCn1cnnc1)CN2 + ClCl (chlorine) → Clc1ncnc2c1NCC2SCn1cnnc1 + Cl (hydrogen chloride) | chlorination of the aromatic ring | -130 |
| c1ncc2c(n1)C(SCn1cnnc1)CN2 + ClCl (chlorine) → Clc1ncc2c(n1)C(SCn1cnnc1)CN2 + Cl (hydrogen chloride) | chlorination of the aromatic ring | -123 |
| c1ncc2c(n1)C(SCn1cnnc1)CN2 + ClCl (chlorine) → ClC1(SCn2cnnc2)CNc2cncnc21 + Cl (hydrogen chloride) | chlorination of a saturated carbon | -106 |
| c1ncc2c(n1)CC1CCCC1C2 + ClCl (chlorine) → Clc1ncnc2c1CC1CCCC1C2 + Cl (hydrogen chloride) | chlorination of the aromatic ring | -131 |
| c1ncc2c(n1)CC1CCCC1C2 + ClCl (chlorine) → ClC1c2ncncc2CC2CCCC21 + Cl (hydrogen chloride) | chlorination of a saturated carbon | -118 |
| c1ncc2c(n1)CC1CCCC1C2 + O[N+](=O)[O-] (nitric acid) → O=[N+]([O-])c1ncc2c(n1)CC1CCCC1C2 + O (water) | nitration of the aromatic ring with nitric acid | -107 |
| c1ncc2c(n1)CC1CCCC1C2 + ClCl (chlorine) → ClC1c2cncnc2CC2CCCC21 + Cl (hydrogen chloride) | chlorination of a saturated carbon | -124 |
| c1ncc2c(n1)CCS2 + O[N+](=O)[O-] (nitric acid) → O=[N+]([O-])c1ncnc2c1SCC2 + O (water) | nitration of the aromatic ring with nitric acid | -100 |
| c1ncc2c(n1)CCS2 + OO (hydrogen peroxide) → O=S1CCc2ncncc21 + O (water) | oxidation of the sulfur atom with hydrogen peroxide | -196 |
| c1ncc2c(n1)CCS2 + O[N+](=O)[O-] (nitric acid) → O=[N+]([O-])c1ncc2c(n1)CCS2 + O (water) | nitration of the aromatic ring with nitric acid | -104 |
| c1ncc2c(n1)CCS2 + ClCl (chlorine) → ClC1CSc2cncnc21 + Cl (hydrogen chloride) | chlorination of a saturated carbon | -110 |